## Conformers, calculated (isolated molecules, atoms numbered as in the SMILES, hydrogens last, from a machine-learned potential, ±0.1 kcal/mol)

### O=C(CO)OP(=O)(O)O

conformer,shape,relative energy (kcal/mol)
1,O1-C2-C3-O4 5°; C2-C3-O4-H12 -9°; O1-C2-O5-P6 12°; C2-O5-P6-O7 76°; O5-P6-O8-H13 60°; hydrogen bond O4-H···O1 2.14 Å; hydrogen bond O8-H···O1 2.09 Å,0.00
2,O1-C2-C3-O4 -1°; C2-C3-O4-H12 2°; O1-C2-O5-P6 -8°; C2-O5-P6-O7 168°; O5-P6-O8-H13 -45°; hydrogen bond O4-H···O1 2.13 Å; hydrogen bond O8-H···O1 1.93 Å,0.19
3,O1-C2-C3-O4 8°; C2-C3-O4-H12 -15°; O1-C2-O5-P6 14°; C2-O5-P6-O7 74°; O5-P6-O8-H13 69°; hydrogen bond O4-H···O1 2.16 Å; hydrogen bond O9-H···O1 2.13 Å,1.43
4,O1-C2-C3-O4 156°; C2-C3-O4-H12 53°; O1-C2-O5-P6 -7°; C2-O5-P6-O7 167°; O5-P6-O8-H13 -43°; hydrogen bond O8-H···O1 1.91 Å,1.74
5,O1-C2-C3-O4 2°; C2-C3-O4-H12 -5°; O1-C2-O5-P6 1°; C2-O5-P6-O7 -180°; O5-P6-O8-H13 -59°; hydrogen bond O4-H···O1 2.14 Å; hydrogen bond O8-H···O1 2.26 Å; hydrogen bond O9-H···O1 2.21 Å,2.19

### O=C(COC(F)(F)F)OP(=O)(O)O

conformer,shape,relative energy (kcal/mol)
1,O1-C2-C3-O4 3°; C2-C3-O4-C5 -97°; C3-O4-C5-F6 -67°; O1-C2-O9-P10 12°; C2-O9-P10-O11 78°; hydrogen bond O12-H···O1 2.07 Å,0.00
2,O1-C2-C3-O4 1°; C2-C3-O4-C5 179°; C3-O4-C5-F6 60°; O1-C2-O9-P10 11°; C2-O9-P10-O11 77°; hydrogen bond O12-H···O1 2.10 Å,0.16
3,O1-C2-C3-O4 -2°; C2-C3-O4-C5 -178°; C3-O4-C5-F6 -180°; O1-C2-O9-P10 -7°; C2-O9-P10-O11 169°; hydrogen bond O13-H···O1 1.96 Å,0.28
4,O1-C2-C3-O4 160°; C2-C3-O4-C5 -86°; C3-O4-C5-F6 173°; O1-C2-O9-P10 11°; C2-O9-P10-O11 77°; hydrogen bond O12-H···O1 2.09 Å,0.39
5,O1-C2-C3-O4 159°; C2-C3-O4-C5 -84°; C3-O4-C5-F6 53°; O1-C2-O9-P10 -10°; C2-O9-P10-O11 169°; hydrogen bond O13-H···O1 1.93 Å,0.49

### O=C(C[SiH3])OP(=O)(O)O

conformer,shape,relative energy (kcal/mol)
1,O1-C2-C3-Si4 95°; O1-C2-O5-P6 -14°; C2-O5-P6-O7 -78°; O5-P6-O8-H15 114°; O5-P6-O9-H16 -54°; hydrogen bond O9-H···O1 1.98 Å,0.00
2,O1-C2-C3-Si4 96°; O1-C2-O5-P6 7°; C2-O5-P6-O7 -166°; O5-P6-O8-H15 106°; O5-P6-O9-H16 41°; hydrogen bond O9-H···O1 1.86 Å,0.17
3,O1-C2-C3-Si4 2°; O1-C2-O5-P6 -12°; C2-O5-P6-O7 -79°; O5-P6-O8-H15 -56°; O5-P6-O9-H16 115°; hydrogen bond O8-H···O1 2.01 Å,1.69
4,O1-C2-C3-Si4 97°; O1-C2-O5-P6 13°; C2-O5-P6-O7 77°; O5-P6-O8-H15 57°; O5-P6-O9-H16 70°; hydrogen bond O8-H···O1 2.01 Å,1.70
5,O1-C2-C3-Si4 0°; O1-C2-O5-P6 0°; C2-O5-P6-O7 -180°; O5-P6-O8-H15 -56°; O5-P6-O9-H16 56°; hydrogen bond O8-H···O1 2.20 Å; hydrogen bond O9-H···O1 2.19 Å,3.30

### O=C(Cc1ccc(C(F)(F)F)cc1)OP(=O)(O)O

conformer,shape,relative energy (kcal/mol)
1,O1-C2-C3-C4 12°; C2-C3-C4-C5 108°; C6-C7-C8-F9 -147°; O1-C2-O14-P15 12°; C2-O14-P15-O16 78°; hydrogen bond O18-H···O1 2.02 Å,0.00
2,O1-C2-C3-C4 101°; C2-C3-C4-C5 83°; C6-C7-C8-F9 77°; O1-C2-O14-P15 5°; C2-O14-P15-O16 -166°; hydrogen bond O17-H···O1 1.91 Å,0.00
3,O1-C2-C3-C4 -108°; C2-C3-C4-C5 70°; C6-C7-C8-F9 139°; O1-C2-O14-P15 13°; C2-O14-P15-O16 75°; hydrogen bond O17-H···O1 2.07 Å,0.14
4,O1-C2-C3-C4 -116°; C2-C3-C4-C5 70°; C6-C7-C8-F9 33°; O1-C2-O14-P15 14°; C2-O14-P15-O16 74°; hydrogen bond O17-H···O1 2.09 Å,0.18
5,O1-C2-C3-C4 2°; C2-C3-C4-C5 -90°; C6-C7-C8-F9 -89°; O1-C2-O14-P15 8°; C2-O14-P15-O16 -168°; hydrogen bond O18-H···O1 1.89 Å,0.22

### C=C(C)CC(=O)S

conformer,shape,relative energy (kcal/mol)
1,C1-C2-C4-C5 120°; C2-C4-C5-O6 125°; C4-C5-S7-H15 5°,0.00
2,C1-C2-C4-C5 111°; C2-C4-C5-O6 82°; C4-C5-S7-H15 177°,0.00
3,C1-C2-C4-C5 113°; C2-C4-C5-O6 -8°; C4-C5-S7-H15 178°,0.35
4,C1-C2-C4-C5 7°; C2-C4-C5-O6 -84°; C4-C5-S7-H15 -177°,1.09
5,C1-C2-C4-C5 112°; C2-C4-C5-O6 -4°; C4-C5-S7-H15 -1°,1.22

### CC#CCC(=O)S

conformer,shape,relative energy (kcal/mol)
1,C3-C4-C5-O6 179°; C4-C5-S7-H13 -180°,0.00
2,C3-C4-C5-O6 151°; C4-C5-S7-H13 8°,0.72
3,C3-C4-C5-O6 0°; C4-C5-S7-H13 -179°,1.44
4,C3-C4-C5-O6 0°; C4-C5-S7-H13 0°,2.34